## Heats of reaction, calculated (gas phase, 298.15 K, ±0.6 kcal/mol)

reaction: heat of reaction (kcal/mol)
CCC(Br)C(=O)OC + Cl → CCC(Cl)C(=O)OC + Br: 2.6
CCC(Br)C(=O)OC + O → CCC(Br)C(=O)O + CO: 5.5